# Computed conformers (gas phase, atoms numbered as in the SMILES, hydrogens last, ±0.1 kcal/mol)

## COC(=O)c1nccc([SiH3])n1

conformer: shape | relative energy (kcal/mol)
1: C1-O2-C3-O4 0°; O2-C3-C5-N6 -180° | 0.00
2: C1-O2-C3-O4 0°; O2-C3-C5-N6 -1° | 0.00
3: C1-O2-C3-O4 177°; O2-C3-C5-N6 110° | 6.06

## c1ccc(SC[C@@H]2CCC[C@@H]3CCCO[C@H]32)cc1

1: C3-C4-S5-C6 174°; C4-S5-C6-C7 -72°; S5-C6-C7-C8 -71° | 0.00
2: C3-C4-S5-C6 -13°; C4-S5-C6-C7 -68°; S5-C6-C7-C8 -71° | 0.03
3: C3-C4-S5-C6 -134°; C4-S5-C6-C7 81°; S5-C6-C7-C8 56° | 0.51
4: C3-C4-S5-C6 48°; C4-S5-C6-C7 80°; S5-C6-C7-C8 60° | 0.53
5: C3-C4-S5-C6 -65°; C4-S5-C6-C7 -63°; S5-C6-C7-C8 -68° | 1.10

## C=CCCSC(=O)CC(F)(F)F

1: C1-C2-C3-C4 113°; C2-C3-C4-S5 -65°; C3-C4-S5-C6 93°; C4-S5-C6-O7 6°; S5-C6-C8-C9 96° | 0.00
2: C1-C2-C3-C4 115°; C2-C3-C4-S5 178°; C3-C4-S5-C6 -80°; C4-S5-C6-O7 -3°; S5-C6-C8-C9 -106° | 0.18
3: C1-C2-C3-C4 114°; C2-C3-C4-S5 -65°; C3-C4-S5-C6 -77°; C4-S5-C6-O7 -3°; S5-C6-C8-C9 -103° | 0.26
4: C1-C2-C3-C4 -114°; C2-C3-C4-S5 -177°; C3-C4-S5-C6 82°; C4-S5-C6-O7 1°; S5-C6-C8-C9 123° | 0.28
5: C1-C2-C3-C4 115°; C2-C3-C4-S5 176°; C3-C4-S5-C6 -80°; C4-S5-C6-O7 0°; S5-C6-C8-C9 100° | 0.34

## O=C(C[C@@H]1CC[C@@H]2COC[C@@H]2[C@H]1/C=N/O)C1CCCCC1

1: O1-C2-C3-C4 14°; C2-C3-C4-C5 -154°; C11-C12-C13-N14 3°; C13-N14-O15-H37 -177°; O1-C2-C16-C17 -93° | 0.00
2: O1-C2-C3-C4 122°; C2-C3-C4-C5 -61°; C11-C12-C13-N14 -115°; C13-N14-O15-H37 -180°; O1-C2-C16-C17 3° | 2.78
3: O1-C2-C3-C4 -14°; C2-C3-C4-C5 69°; C11-C12-C13-N14 -117°; C13-N14-O15-H37 -178°; O1-C2-C16-C17 101° | 3.64
4: O1-C2-C3-C4 -21°; C2-C3-C4-C5 -67°; C11-C12-C13-N14 26°; C13-N14-O15-H37 179°; O1-C2-C16-C17 -139° | 4.31
5: O1-C2-C3-C4 83°; C2-C3-C4-C5 -66°; C11-C12-C13-N14 66°; C13-N14-O15-H37 179°; O1-C2-C16-C17 -140° | 4.54

## O=C(C[C@@H]1CC[C@@H]2COC[C@H]2[C@H]1/C=N/O)C1CCCCC1

1: O1-C2-C3-C4 -121°; C2-C3-C4-C5 175°; C11-C12-C13-N14 128°; C13-N14-O15-H37 -180°; O1-C2-C16-C17 16°; C3 on C4 axial; C8 on C7 equatorial; C10 on C11 equatorial; C13 on C12 axial; C2 on C16 equatorial | 0.00
2: O1-C2-C3-C4 109°; C2-C3-C4-C5 -64°; C11-C12-C13-N14 124°; C13-N14-O15-H37 179°; O1-C2-C16-C17 66°; C3 on C4 axial; C8 on C7 equatorial; C10 on C11 equatorial; C13 on C12 axial; C2 on C16 equatorial | 0.17
3: O1-C2-C3-C4 100°; C2-C3-C4-C5 -66°; C11-C12-C13-N14 124°; C13-N14-O15-H37 179°; O1-C2-C16-C17 91°; C3 on C4 axial; C8 on C7 equatorial; C10 on C11 equatorial; C13 on C12 axial; C2 on C16 equatorial | 0.20
4: O1-C2-C3-C4 45°; C2-C3-C4-C5 -161°; C11-C12-C13-N14 -116°; C13-N14-O15-H37 -179°; O1-C2-C16-C17 114° | 1.71
5: O1-C2-C3-C4 83°; C2-C3-C4-C5 69°; C11-C12-C13-N14 112°; C13-N14-O15-H37 -179°; O1-C2-C16-C17 96°; C3 on C4 axial; C8 on C7 equatorial; C10 on C11 equatorial; C13 on C12 axial; C2 on C16 equatorial | 2.28